# Bonds broken and formed (calculated, gas phase, 298.15 K, bond dissociation enthalpies in kcal/mol, ±0.4 kcal/mol)

FCCCS + F → FCF + CCS
Broken: C-C in FCCCS 91.3, F-H in F 136.3
Formed: C-F in FCF 119.6, C-H in CCS 100.6
ΔH = 227.6 - 220.2 = 7.4 kcal/mol

N#CCCC#N + OO → N#CO + N#CCCO
Broken: C-C in N#CCCC#N 119.0, O-O in OO 50.1
Formed: C-O in N#CO 117.6, C-O in N#CCCO 95.6
ΔH = 169.1 - 213.2 = -44.1 kcal/mol